Vibrations (computed, isolated molecules, harmonic)

[SiH3]C[P@@H]c1cccs1, C5H9PSSi

Vibrational wavenumbers, cm⁻¹: 41, 53, 104, 144, 188, 216, 295, 409, 487, 524, 557, 580, 641, 678, 721, 758, 763, 799, 849, 858, 872, 914, 925, 948, 961, 970, 1023, 1064, 1077, 1106, 1128, 1251, 1370, 1421, 1451, 1546, 2247, 2248, 2260, 2394, 3040, 3099, 3208, 3224, 3250
Zero-point energy: 75.3 kcal/mol
Entropy at 298.15 K (vibrations below 60 cm^-1 counted as 60): 411.2 J/(mol K)
Rotational constants (GHz): 1.903, 0.845, 0.770

CCO[C@@H]1CCCC[C@@H]2CCCC[C@@H]21, C13H24O

Vibrational wavenumbers, cm⁻¹: 52, 57, 107, 116, 140, 191, 211, 225, 250, 259, 287, 305, 345, 351, 360, 436, 440, 476, 538, 551, 608, 686, 744, 777, 807, 824, 842, 861, 874, 881, 927, 936, 952, 971, 987, 1010, 1022, 1048, 1069, 1088, 1097, 1113, 1120, 1138, 1147, 1155, 1158, 1180, 1190, 1207, 1233, 1245, 1265, 1285, 1290, 1302, 1307, 1320, 1328, 1357, 1362, 1363, 1369, 1376, 1379, 1386, 1390, 1398, 1404, 1406, 1406, 1415, 1445, 1482, 1487, 1489, 1492, 1493, 1496, 1500, 1507, 1509, 1517, 1535, 2952, 2982, 2984, 3002, 3008, 3015, 3017, 3022, 3025, 3026, 3033, 3034, 3046, 3047, 3057, 3065, 3066, 3070, 3077, 3082, 3082, 3095, 3127, 3132
Zero-point energy: 222.6 kcal/mol
Entropy at 298.15 K (vibrations below 60 cm^-1 counted as 60): 483.2 J/(mol K)
Rotational constants (GHz): 0.948, 0.527, 0.410

CCO[C@@H]1CCCC[C@@H]2CCCC[C@H]21, C13H24O

Vibrational wavenumbers, cm⁻¹: 52, 56, 78, 100, 126, 184, 212, 241, 246, 265, 296, 313, 336, 357, 393, 424, 441, 481, 495, 521, 576, 579, 758, 785, 820, 826, 858, 859, 898, 898, 919, 954, 964, 983, 987, 1010, 1049, 1054, 1073, 1088, 1111, 1116, 1120, 1132, 1142, 1148, 1157, 1184, 1192, 1218, 1228, 1234, 1248, 1276, 1290, 1302, 1307, 1318, 1323, 1330, 1344, 1372, 1377, 1380, 1380, 1386, 1392, 1394, 1398, 1404, 1408, 1410, 1442, 1484, 1490, 1491, 1492, 1493, 1495, 1507, 1508, 1509, 1513, 1534, 2952, 2979, 2982, 2992, 3003, 3007, 3014, 3016, 3021, 3022, 3024, 3031, 3041, 3048, 3054, 3061, 3068, 3070, 3076, 3080, 3085, 3092, 3127, 3133
Zero-point energy: 222.3 kcal/mol
Entropy at 298.15 K (vibrations below 60 cm^-1 counted as 60): 489.3 J/(mol K)
Rotational constants (GHz): 0.827, 0.533, 0.346

CCO[C@@H]1CCCC[C@H]2CCCC[C@@H]21, C13H24O

Vibrational wavenumbers, cm⁻¹: 49, 67, 87, 121, 126, 180, 204, 245, 249, 263, 281, 299, 331, 346, 372, 412, 445, 477, 504, 528, 630, 689, 757, 771, 807, 823, 852, 861, 873, 884, 921, 944, 970, 980, 989, 992, 1042, 1050, 1074, 1080, 1102, 1115, 1119, 1131, 1143, 1160, 1163, 1182, 1190, 1209, 1226, 1243, 1267, 1279, 1291, 1303, 1308, 1317, 1331, 1342, 1361, 1369, 1373, 1376, 1380, 1390, 1390, 1396, 1404, 1405, 1412, 1417, 1445, 1484, 1488, 1491, 1492, 1492, 1496, 1504, 1508, 1509, 1510, 1534, 2952, 2982, 2985, 2999, 3004, 3014, 3014, 3020, 3021, 3024, 3026, 3034, 3041, 3047, 3054, 3058, 3063, 3067, 3071, 3075, 3078, 3088, 3127, 3133
Zero-point energy: 222.4 kcal/mol
Entropy at 298.15 K (vibrations below 60 cm^-1 counted as 60): 485.6 J/(mol K)
Rotational constants (GHz): 0.942, 0.521, 0.410

FC(F)CO[SiH2]c1cccs1, C6H8F2OSSi

Vibrational wavenumbers, cm⁻¹: 20, 31, 50, 88, 96, 169, 201, 248, 333, 406, 430, 485, 498, 573, 584, 597, 678, 728, 758, 774, 785, 857, 872, 906, 916, 928, 980, 1032, 1082, 1109, 1119, 1135, 1156, 1196, 1248, 1298, 1355, 1361, 1407, 1444, 1458, 1504, 1538, 2267, 2285, 3042, 3106, 3120, 3206, 3225, 3252
Zero-point energy: 82.8 kcal/mol
Entropy at 298.15 K (vibrations below 60 cm^-1 counted as 60): 454.0 J/(mol K)
Rotational constants (GHz): 1.398, 0.492, 0.435

C=CCC(=O)NCC#N, C6H8N2O

Vibrational wavenumbers, cm⁻¹: 24, 42, 78, 89, 215, 230, 302, 343, 388, 415, 502, 555, 594, 636, 736, 880, 916, 933, 954, 974, 1028, 1053, 1116, 1145, 1234, 1271, 1296, 1308, 1330, 1384, 1455, 1475, 1484, 1556, 1691, 1758, 2298, 3055, 3070, 3118, 3124, 3144, 3158, 3240, 3628
Zero-point energy: 84.7 kcal/mol
Entropy at 298.15 K (vibrations below 60 cm^-1 counted as 60): 411.4 J/(mol K)
Rotational constants (GHz): 2.384, 0.968, 0.756